Bonds broken and formed, computed (isolated molecules, 298.15 K, bond dissociation enthalpies in kJ/mol, machine-learned potential, ±1.8 kJ/mol)

SCCCCl + hydrogen bromide (Br) → ClCBr + CCS
Broken: C-C in SCCCCl 370, Br-H in hydrogen bromide (Br) 365
Formed: C-Br in ClCBr 270, C-H in CCS 421
ΔH = 735 - 691 = 44 kJ/mol